Conformers (calculated, isolated molecules, atoms numbered as in the SMILES, hydrogens last, ±0.4 kJ/mol)

**C#C[C@H]1C[C@@H]2CCOC[C@H]2C1**

conformer: shape, ΔE (kJ/mol)
1: C4 on C5 equatorial; C11 on C10 equatorial, 0.0
2: differs in other angles, 23.0

**CS/C(C)=C\C=O**

1: C1-S2-C3-C4 -31°; C3-C5-C6-O7 176°, 0.0
2: C1-S2-C3-C4 152°; C3-C5-C6-O7 -14°, 9.7

**CC[C@H](c1ccccc1)C(C)(C)C**

1: C1-C2-C3-C4 -60°; C2-C3-C4-C5 -51°; C2-C3-C10-C11 59°, 0.0
2: C1-C2-C3-C4 -131°; C2-C3-C4-C5 -45°; C2-C3-C10-C11 -54°, 9.8
3: C1-C2-C3-C4 75°; C2-C3-C4-C5 -65°; C2-C3-C10-C11 -161°, 19.4